Calculated positions (Å) and forces (eV/Å, ±0.009), one bond to hydrogen stretched or pressed. Atoms in the order of the SMILES, hydrogens last

molecule	bond	relaxed length (Å)	length (Å)	force on H, away from its neighbour (eV/Å)	energy above the relaxed shape (eV)
N[C@@H](C(=O)O)C(=O)NC[C@H]1CO1	N1–H13	1.015	1.116	-3.186	0.181

N[C@@H](C(=O)O)C(=O)NC[C@H]1CO1:

N1: at (2.042, -0.666, 1.010); force (0.204, 0.986, 2.739)
C2: at (0.871, -1.506, 0.878); force (0.074, 0.023, 0.127)
C3: at (0.097, -1.577, 2.207); force (-0.025, -0.026, -0.056)
O4: at (0.583, -1.180, 3.231); force (-0.016, 0.015, 0.048)
O5: at (-1.105, -2.130, 2.142); force (0.005, 0.000, 0.020)
C6: at (-0.067, -1.062, -0.245); force (-0.006, 0.032, 0.012)
O7: at (-1.123, -1.669, -0.440); force (-0.005, -0.013, 0.002)
N8: at (0.353, -0.016, -0.954); force (-0.001, 0.006, -0.010)
C9: at (-0.439, 0.588, -1.997); force (0.004, -0.009, 0.029)
C10: at (-0.896, 1.973, -1.625); force (-0.026, 0.017, -0.004)
C11: at (-1.086, 2.395, -0.242); force (0.014, -0.021, -0.019)
O12: at (0.081, 2.788, -0.980); force (0.007, 0.005, 0.006)
H13: at (2.124, -0.355, 2.079); force (-0.264, -1.029, -3.007)
H14: at (2.882, -1.174, 0.776); force (0.019, 0.003, 0.107)
H15: at (1.122, -2.544, 0.637); force (0.000, 0.003, 0.008)
H16: at (-1.345, -2.223, 1.191); force (0.006, 0.003, 0.000)
H17: at (1.200, 0.425, -0.619); force (0.006, 0.000, 0.006)
H18: at (-1.298, -0.056, -2.175); force (-0.007, -0.005, -0.009)
H19: at (0.148, 0.643, -2.913); force (0.011, -0.001, -0.018)
H20: at (-1.461, 2.484, -2.398); force (0.010, -0.008, 0.010)
H21: at (-0.898, 1.692, 0.560); force (-0.002, 0.007, 0.001)
H22: at (-1.776, 3.198, -0.025); force (-0.007, 0.009, 0.008)